# Conformers (computed, isolated molecules, atoms numbered as in the SMILES, hydrogens last, ±0.4 kJ/mol)

## O=C(CO)OCBr

conformer,shape,ΔE (kJ/mol)
1,O1-C2-C3-O4 5°; C2-C3-O4-H10 -8°; O1-C2-O5-C6 3°; C2-O5-C6-Br7 84°; hydrogen bond O4-H···O1 2.12 Å,0.00
2,O1-C2-C3-O4 0°; C2-C3-O4-H10 -1°; O1-C2-O5-C6 0°; C2-O5-C6-Br7 -178°; hydrogen bond O4-H···O1 2.11 Å,8.46
3,O1-C2-C3-O4 156°; C2-C3-O4-H10 47°; O1-C2-O5-C6 -1°; C2-O5-C6-Br7 178°,17.65
4,O1-C2-C3-O4 3°; C2-C3-O4-H10 -3°; O1-C2-O5-C6 -175°; C2-O5-C6-Br7 82°; hydrogen bond O4-H···O1 2.04 Å,26.29

## O=C(CO)OCC(F)(F)F

conformer,shape,ΔE (kJ/mol)
1,O1-C2-C3-O4 -2°; C2-C3-O4-H13 2°; O1-C2-O5-C6 -1°; C2-O5-C6-C7 179°; O5-C6-C7-F8 61°; hydrogen bond O4-H···O1 2.11 Å,0.00
2,O1-C2-C3-O4 3°; C2-C3-O4-H13 -5°; O1-C2-O5-C6 3°; C2-O5-C6-C7 102°; O5-C6-C7-F8 -179°; hydrogen bond O4-H···O1 2.11 Å,0.31
3,O1-C2-C3-O4 -155°; C2-C3-O4-H13 -50°; O1-C2-O5-C6 1°; C2-O5-C6-C7 -179°; O5-C6-C7-F8 -180°,9.45
4,O1-C2-C3-O4 159°; C2-C3-O4-H13 48°; O1-C2-O5-C6 2°; C2-O5-C6-C7 105°; O5-C6-C7-F8 -59°,9.53